Electron affinities of radicals (computed, isolated molecules, 298.15 K, from a machine-learned potential, ±2 kJ/mol)

radical	anion	electron affinity (kJ/mol)
CN(C[N+](=O)[O-])C(=O)[CH]S	CN(C[N+](=O)[O-])C(=O)[CH-]S	195
CN(C[N+](=O)[O-])C(=O)C[S]	CN(C[N+](=O)[O-])C(=O)C[S-]	283